Calculated conformers (isolated molecules, atoms numbered as in the SMILES, hydrogens last, ±0.4 kJ/mol)

COc1cc(Br)sc1CCC(=O)OC(F)(F)F:

{"conformer": "1", "shape": "C1-O2-C3-C4 -3°; S7-C8-C9-C10 -107°; C8-C9-C10-C11 70°; C9-C10-C11-O12 17°; C10-C11-O13-C14 -178°", "delta_e_kj_per_mol": 0.0}
{"conformer": "2", "shape": "C1-O2-C3-C4 4°; S7-C8-C9-C10 -73°; C8-C9-C10-C11 -54°; C9-C10-C11-O12 122°; C10-C11-O13-C14 174°", "delta_e_kj_per_mol": 0.3}
{"conformer": "3", "shape": "C1-O2-C3-C4 -6°; S7-C8-C9-C10 -105°; C8-C9-C10-C11 -179°; C9-C10-C11-O12 2°; C10-C11-O13-C14 -179°", "delta_e_kj_per_mol": 1.2}
{"conformer": "4", "shape": "C1-O2-C3-C4 1°; S7-C8-C9-C10 107°; C8-C9-C10-C11 -57°; C9-C10-C11-O12 125°; C10-C11-O13-C14 180°", "delta_e_kj_per_mol": 1.7}
{"conformer": "5", "shape": "C1-O2-C3-C4 -10°; S7-C8-C9-C10 120°; C8-C9-C10-C11 -50°; C9-C10-C11-O12 125°; C10-C11-O13-C14 177°", "delta_e_kj_per_mol": 1.9}

COc1cc(C#CBr)cc2c(CO)ccnc12:

{"conformer": "1", "shape": "C1-O2-C3-C4 0°; C10-C11-C12-O13 175°; C11-C12-O13-H25 -71°", "delta_e_kj_per_mol": 0.0}
{"conformer": "2", "shape": "C1-O2-C3-C4 0°; C10-C11-C12-O13 63°; C11-C12-O13-H25 54°", "delta_e_kj_per_mol": 0.0}
{"conformer": "3", "shape": "C1-O2-C3-C4 -1°; C10-C11-C12-O13 180°; C11-C12-O13-H25 -179°", "delta_e_kj_per_mol": 0.1}
{"conformer": "4", "shape": "C1-O2-C3-C4 113°; C10-C11-C12-O13 63°; C11-C12-O13-H25 56°", "delta_e_kj_per_mol": 7.8}
{"conformer": "5", "shape": "C1-O2-C3-C4 179°; C10-C11-C12-O13 180°; C11-C12-O13-H25 180°", "delta_e_kj_per_mol": 11.7}

COc1cc(C#C[C@@]23CC[C@@H](P(C)C)[C@H]2CNCO3)[nH]n1:

{"conformer": "1", "shape": "C1-O2-C3-C4 0°; C10-C11-P12-C13 -164°; C7 on C8 axial; C9 on C8 equatorial; C11 on C15 equatorial", "delta_e_kj_per_mol": 0.0}
{"conformer": "2", "shape": "C1-O2-C3-C4 -180°; C10-C11-P12-C13 -164°; C7 on C8 axial; C9 on C8 equatorial; C11 on C15 equatorial", "delta_e_kj_per_mol": 0.4}
{"conformer": "3", "shape": "C1-O2-C3-C4 180°; C10-C11-P12-C13 79°; C7 on C8 axial; C9 on C8 equatorial; C11 on C15 equatorial", "delta_e_kj_per_mol": 17.8}
{"conformer": "4", "shape": "C1-O2-C3-C4 179°; C10-C11-P12-C13 -165°; C7 on C8 axial; C9 on C8 equatorial; C11 on C15 equatorial", "delta_e_kj_per_mol": 19.2}

COc1cc(C#N)cc(Cc2ccccc2)c1:

{"conformer": "1", "shape": "C1-O2-C3-C4 179°; C8-C9-C10-C11 -144°; C9-C10-C11-C12 66°", "delta_e_kj_per_mol": 0.0}
{"conformer": "2", "shape": "C1-O2-C3-C4 -179°; C8-C9-C10-C11 129°; C9-C10-C11-C12 114°", "delta_e_kj_per_mol": 0.1}
{"conformer": "3", "shape": "C1-O2-C3-C4 1°; C8-C9-C10-C11 56°; C9-C10-C11-C12 62°", "delta_e_kj_per_mol": 0.4}
{"conformer": "4", "shape": "C1-O2-C3-C4 -1°; C8-C9-C10-C11 -67°; C9-C10-C11-C12 111°", "delta_e_kj_per_mol": 0.7}
{"conformer": "5", "shape": "C1-O2-C3-C4 0°; C8-C9-C10-C11 134°; C9-C10-C11-C12 117°", "delta_e_kj_per_mol": 0.8}

COc1cc(/C(=C/O/N=C/[C@@H]2CCCCN2)NC(C)=O)[nH]n1:

{"conformer": "1", "shape": "C1-O2-C3-C4 -180°; C4-C5-C6-C7 34°; C6-C7-O8-N9 178°; C7-O8-N9-C10 179°; N9-C10-C11-C12 1°; C10 on C11 equatorial; hydrogen bond N21-H···O20 1.92 Å", "delta_e_kj_per_mol": 0.0}
{"conformer": "2", "shape": "C1-O2-C3-C4 -4°; C4-C5-C6-C7 33°; C6-C7-O8-N9 178°; C7-O8-N9-C10 177°; N9-C10-C11-C12 0°; C10 on C11 equatorial; hydrogen bond N21-H···O20 1.91 Å", "delta_e_kj_per_mol": 11.7}
{"conformer": "3", "shape": "C1-O2-C3-C4 -1°; C4-C5-C6-C7 36°; C6-C7-O8-N9 26°; C7-O8-N9-C10 176°; N9-C10-C11-C12 -7°; C10 on C11 equatorial; hydrogen bond N17-H···N9 2.03 Å; hydrogen bond N21-H···O20 1.89 Å", "delta_e_kj_per_mol": 16.7}
{"conformer": "4", "shape": "C1-O2-C3-C4 179°; C4-C5-C6-C7 133°; C6-C7-O8-N9 178°; C7-O8-N9-C10 -177°; N9-C10-C11-C12 112°; C10 on C11 equatorial", "delta_e_kj_per_mol": 19.7}
{"conformer": "5", "shape": "C1-O2-C3-C4 -180°; C4-C5-C6-C7 34°; C6-C7-O8-N9 179°; C7-O8-N9-C10 179°; N9-C10-C11-C12 -1°; hydrogen bond N21-H···O20 1.92 Å", "delta_e_kj_per_mol": 23.5}

COc1cc(/C(=C/O/N=C\[C@@H]2CCCCN2)NC(C)=O)[nH]n1:

{"conformer": "1", "shape": "C1-O2-C3-C4 -180°; C4-C5-C6-C7 -36°; C6-C7-O8-N9 168°; C7-O8-N9-C10 -174°; N9-C10-C11-C12 67°; C10 on C11 equatorial; hydrogen bond N21-H···O20 1.95 Å", "delta_e_kj_per_mol": 0.0}
{"conformer": "2", "shape": "C1-O2-C3-C4 0°; C4-C5-C6-C7 33°; C6-C7-O8-N9 135°; C7-O8-N9-C10 -156°; N9-C10-C11-C12 -164°; C10 on C11 equatorial; hydrogen bond N21-H···O20 1.88 Å", "delta_e_kj_per_mol": 1.6}
{"conformer": "3", "shape": "C1-O2-C3-C4 180°; C4-C5-C6-C7 152°; C6-C7-O8-N9 -170°; C7-O8-N9-C10 -172°; N9-C10-C11-C12 74°; C10 on C11 equatorial", "delta_e_kj_per_mol": 4.0}
{"conformer": "4", "shape": "C1-O2-C3-C4 179°; C4-C5-C6-C7 130°; C6-C7-O8-N9 36°; C7-O8-N9-C10 -177°; N9-C10-C11-C12 70°; C10 on C11 equatorial; hydrogen bond N17-H···N9 2.11 Å", "delta_e_kj_per_mol": 21.5}
{"conformer": "5", "shape": "C1-O2-C3-C4 180°; C4-C5-C6-C7 26°; C6-C7-O8-N9 -149°; C7-O8-N9-C10 167°; N9-C10-C11-C12 69°; hydrogen bond N21-H···O20 1.84 Å", "delta_e_kj_per_mol": 21.9}